Relaxed molecules: computed positions (Å); atoms in the order of the SMILES, hydrogens last

{"atoms": ["C", "O", "S", "O", "O", "O", "C", "C", "Cl", "H", "H", "H", "H", "H", "H", "H"],
 "positions": [[1.5, -0.925, -1.461], [0.073, -0.75, -1.295], [-0.557, -1.406, -0.022], [0.016, -2.679, 0.191], [-1.951, -1.202, -0.148], [0.0, -0.5, 1.139], [-0.717, 0.708, 1.462], [-0.641, 1.767, 0.391], [1.039, 2.274, 0.088], [1.724, -1.981, -1.571], [2.022, -0.501, -0.609], [1.744, -0.376, -2.363], [-1.761, 0.457, 1.644], [-0.248, 1.05, 2.378], [-1.053, 1.422, -0.551], [-1.188, 2.644, 0.728]]}

SMILES: COS(=O)(=O)OCCCl

{"atoms": ["C", "C", "C", "C", "C", "O", "F", "P", "C", "C", "H", "H", "H", "H", "H", "H", "H", "H", "H", "H"],
 "positions": [[-0.246, 1.945, 3.302], [0.383, 1.471, 2.219], [-0.288, 0.553, 1.316], [0.169, -0.011, 0.174], [1.537, 0.205, -0.336], [1.894, 0.24, -1.467], [2.461, 0.327, 0.649], [-1.018, -1.03, -0.786], [0.064, -2.386, -1.381], [-1.164, -0.056, -2.335], [-1.261, 1.651, 3.532], [0.24, 2.631, 3.979], [1.398, 1.773, 2.008], [-1.315, 0.321, 1.58], [0.378, -3.001, -0.539], [-0.523, -3.012, -2.051], [0.939, -2.021, -1.916], [-0.197, 0.137, -2.793], [-1.788, -0.622, -3.028], [-1.665, 0.887, -2.125]]}

SMILES: C=C/C=C(\C(=O)F)P(C)C

{"atoms": ["C", "C", "C", "C", "O", "C", "C", "C", "F", "F", "F", "H", "H", "H", "H", "H"],
 "positions": [[-1.555, -1.864, 1.594], [-0.534, -1.279, 1.335], [0.718, -0.622, 0.98], [1.661, -1.628, 0.31], [2.845, -1.646, 0.515], [0.552, 0.531, 0.023], [-0.596, 0.872, -0.55], [-0.706, 2.01, -1.506], [-1.178, 1.598, -2.689], [-1.558, 2.938, -1.05], [0.461, 2.616, -1.731], [-2.455, -2.37, 1.841], [1.232, -0.265, 1.875], [1.175, -2.318, -0.4], [1.459, 1.076, -0.203], [-1.521, 0.35, -0.344]]}

SMILES: C#C[C@@H](C=O)/C=C/C(F)(F)F

{"atoms": ["C", "C", "C", "C", "Si", "C", "C", "C", "O", "C", "O", "C", "H", "H", "H", "H", "H", "H", "H", "H", "H", "H", "H", "H", "H", "H", "H", "H", "H", "H", "H", "H", "H", "H"],
 "positions": [[1.159, -1.225, 2.127], [1.486, -0.868, 0.685], [0.317, -1.052, -0.276], [-0.919, -0.238, 0.088], [-0.777, 1.635, 0.279], [-0.048, 2.128, 1.932], [0.216, 2.415, -1.093], [-2.531, 2.284, 0.22], [0.073, -2.449, -0.262], [-0.995, -2.893, -1.078], [0.642, -0.626, -1.589], [1.773, -1.243, -2.177], [2.044, -1.121, 2.754], [0.387, -0.579, 2.54], [0.814, -2.255, 2.192], [2.301, -1.505, 0.34], [1.827, 0.166, 0.606], [-1.656, -0.391, -0.705], [-1.356, -0.648, 1.002], [0.996, 1.833, 2.04], [-0.097, 3.213, 2.04], [-0.606, 1.691, 2.763], [-0.176, 2.125, -2.068], [0.178, 3.503, -1.015], [1.261, 2.105, -1.06], [-3.008, 2.057, -0.735], [-2.547, 3.368, 0.35], [-3.142, 1.846, 1.011], [-0.909, -3.976, -1.127], [-0.926, -2.477, -2.084], [-1.964, -2.634, -0.649], [1.724, -1.015, -3.238], [1.754, -2.324, -2.038], [2.706, -0.846, -1.774]]}

SMILES: CCC(C[Si](C)(C)C)(OC)OC